Electron affinities of radicals (calculated, isolated molecules, 298.15 K, ±2 kJ/mol):

radical	anion	electron affinity (kJ/mol)
CS(=O)(=O)[C]1C=CCC1	CS(=O)(=O)[C-]1C=CCC1	151.7
CP(C)C1CCC=C1c1ccc([NH])cc1	CP(C)C1CCC=C1c1ccc([NH-])cc1	181.9
CS(=O)(=O)[C]1CCC=C1C(F)(F)F	CS(=O)(=O)[C-]1CCC=C1C(F)(F)F	196.0
[CH2]S(=O)(=O)C1C=CCC1	[CH2-]S(=O)(=O)C1C=CCC1	219.4
[CH2]S(=O)(=O)C1=CCCC1c1ccncc1	[CH2-]S(=O)(=O)C1=CCCC1c1ccncc1	235.7
[CH2]S(=O)(=O)C1CCC=C1C(F)(F)F	[CH2-]S(=O)(=O)C1CCC=C1C(F)(F)F	240.0
[CH2]S(=O)(=O)C1=CCCC1S	[CH2-]S(=O)(=O)C1=CCCC1S	245.8
CS(=O)(=O)C1=CCCC1[S]	CS(=O)(=O)C1=CCCC1[S-]	269.5